Calculated reaction energies (gas phase, 298.15 K, ±3 kJ/mol)

reaction                                                                          ΔH (kJ/mol)  Gibbs energy of reaction (kJ/mol)  log10 K
N#CC(Cl)CCc1ccc(N)cc1 + O -> NC(=O)C(Cl)CCc1ccc(N)cc1                             -92          -43                                7.6
N#CC(Cl)CCc1ccc(N)cc1 + ClCl -> N#CC(Cl)(Cl)CCc1ccc(N)cc1 + Cl                    -92          -90                                15.7
N#CC(Cl)CCc1ccc(N)cc1 + ClCl -> N#CC(Cl)CCc1ccc(N)c(Cl)c1 + Cl                    -127         -123                               21.6
N#CC(Cl)CCc1ccc(N)cc1 + O[N+](=O)[O-] -> N#CC(Cl)CCc1ccc(N)c([N+](=O)[O-])c1 + O  -133         -125                               21.9
N#CC(Cl)CCc1ccc(N)cc1 + C -> CCC(Cl)C#N + Cc1ccc(N)cc1                            19           4                                  -0.7
N#CC(Cl)CCc1ccc(N)cc1 -> N#CC=CCc1ccc(N)cc1 + Cl                                  38           -9                                 1.5
N#CC(Cl)CCc1ccc(N)cc1 + C -> CC(Cl)C#N + CCc1ccc(N)cc1                            21           9                                  -1.5
N#CC(Cl)CCc1ccc(N)cc1 + ClCl -> N#CC(Cl)CCc1ccc(N)cc1Cl + Cl                      -127         -123                               21.5
N#CCCC(Cl)CC(=O)O + CN -> CNC(=O)CC(Cl)CCC#N + O                                  -39          -32                                5.7
N#CCCC(Cl)CC(=O)O + O -> N#CCCC(O)CC(=O)O + Cl                                    9            14                                 -2.4
N#CCCC(Cl)CC(=O)O + ClCl -> N#CCCC(Cl)(Cl)CC(=O)O + Cl                            -106         -101                               17.8
N#CCCC(Cl)CC(=O)O + CO -> COC(=O)CC(Cl)CCC#N + O                                  -22          -17                                2.9
N#CCCC(Cl)CC(=O)O + C -> CC(Cl)CC(=O)O + CCC#N                                    9            0                                  0.0
N#CCCC(Cl)CC(=O)O -> N#CCC=CCC(=O)O + Cl                                          69           22                                 -3.9
N#CCCC(Cl)CC(=O)O -> N#CCCC=CC(=O)O + Cl                                          61           16                                 -2.8
N#CCCC(Cl)CC(=O)O -> CC(Cl)CCC#N + O=C=O                                          -36          -79                                13.9
N#CCCC(Cl)[N+](=O)[O-] + C -> CC#N + CCC(Cl)[N+](=O)[O-]                          -4           -9                                 1.6
N#CCCC(Cl)[N+](=O)[O-] + ClCl -> N#CCCC(Cl)(Cl)[N+](=O)[O-] + Cl                  -91          -87                                15.2
N#CCCC(Cl)[N+](=O)[O-] + C -> C#N + CCCC(Cl)[N+](=O)[O-]                          30           27                                 -4.8
N#CCCC(Cl)[N+](=O)[O-] + ClCl -> N#CC(Cl)CC(Cl)[N+](=O)[O-] + Cl                  -94          -91                                15.9
N#CCCC(Cl)[N+](=O)[O-] + O -> N#CCCC(O)[N+](=O)[O-] + Cl                          -16          -15                                2.6
N#CCCC(Cl)[N+](=O)[O-] + O -> NC(=O)CCC(Cl)[N+](=O)[O-]                           -87          -39                                6.8
N#CCCC(Cl)[N+](=O)[O-] -> N#CCC=C[N+](=O)[O-] + Cl                                51           6                                  -1.0
N#CCCC(Cl)[N+](=O)[O-] + 3 [H][H] -> N#CCCC(N)Cl + 2 O                            -484         -469                               82.3